A relaxed molecule, calculated positions (Å). Atoms in the order of the SMILES, hydrogens last

23
C11H6F3NO2
N 4.26 -3.39 1.54
C 3.33 -2.71 1.37
C 2.19 -1.88 1.15
C 2.14 -0.60 1.71
C 1.02 0.20 1.50
C -0.05 -0.27 0.74
C -1.23 0.63 0.47
C -0.96 1.48 -0.74
C 0.17 1.45 -1.43
O 1.15 1.41 -2.04
O -1.89 2.47 -1.08
C -2.77 2.11 -2.05
F -3.63 3.09 -2.19
F -2.17 1.89 -3.21
F -3.44 1.00 -1.73
C 0.01 -1.54 0.18
C 1.12 -2.35 0.39
H 2.97 -0.25 2.31
H 0.99 1.19 1.93
H -2.12 0.03 0.30
H -1.41 1.28 1.32
H -0.82 -1.90 -0.41
H 1.17 -3.34 -0.04

Bonds of each atom but hydrogen, with their lengths:
N1: C2 1.16
C2: N1 1.16, C3 1.43
C3: C2 1.43, C4 1.40, C17 1.39
C4: C3 1.40, C5 1.39, H18 1.08
C5: C4 1.39, C6 1.39, H19 1.08
C6: C5 1.39, C7 1.51, C16 1.39
C7: C6 1.51, C8 1.50, H20 1.09, H21 1.09
C8: C7 1.50, C9 1.32, O11 1.40
C9: C8 1.32, O10 1.16
O10: C9 1.16
O11: C8 1.40, C12 1.36
C12: O11 1.36, F13 1.31, F14 1.32, F15 1.34
F13: C12 1.31
F14: C12 1.32
F15: C12 1.34
C16: C6 1.39, C17 1.39, H22 1.08
C17: C3 1.39, C16 1.39, H23 1.08

Double bonds: C8=C9, C9=O10
Triple bond: N1#C2
Aromatic bonds: C3:C4, C3:C17, C4:C5, C5:C6, C6:C16, C16:C17

SMILES: N#Cc1ccc(CC(=C=O)OC(F)(F)F)cc1